Effects of one substituent, calculated (isolated molecules, 298.15 K, machine-learned potential, ±0.5 kcal/mol)

Bond dissociation enthalpy:

| substituent | molecule | product | bond dissociation enthalpy (kcal/mol) |
| --- | --- | --- | --- |
| cyano | N#CCc1cccc(N[N+](=O)[O-])c1 | N#CCc1[c]c(N[N+](=O)[O-])ccc1 + [H] | 113.9 |
| H | Cc1cccc(N[N+](=O)[O-])c1 | Cc1[c]c(N[N+](=O)[O-])ccc1 + [H] | 113.9 |
| fluoro | O=[N+]([O-])Nc1cccc(CF)c1 | O=[N+]([O-])Nc1[c]c(CF)ccc1 + [H] | 113.9 |
| methylthio | CSCc1cccc(N[N+](=O)[O-])c1 | CSCc1[c]c(N[N+](=O)[O-])ccc1 + [H] | 114.2 |
| mercapto | O=[N+]([O-])Nc1cccc(CS)c1 | O=[N+]([O-])Nc1[c]c(CS)ccc1 + [H] | 114.2 |
| dimethylamino | CN(C)Cc1cccc(N[N+](=O)[O-])c1 | CN(C)Cc1[c]c(N[N+](=O)[O-])ccc1 + [H] | 114.4 |
| methoxy | COCc1cccc(N[N+](=O)[O-])c1 | COCc1[c]c(N[N+](=O)[O-])ccc1 + [H] | 114.5 |
| methoxycarbonyl | COC(=O)Cc1cccc(N[N+](=O)[O-])c1 | COC(=O)Cc1[c]c(N[N+](=O)[O-])ccc1 + [H] | 114.5 |

Deprotonation enthalpy:

| substituent | molecule | product | deprotonation enthalpy (kcal/mol) |
| --- | --- | --- | --- |
| carbamoyl | CC(=O)CCC(N)=O | CC(=O)[CH-]CC(N)=O | 350.1 |
| 2-hydroxyethyl | CC(=O)CCCCO | CC(=O)[CH-]CCCO | 353.1 |
| 4-pyridyl | CC(=O)CCc1ccncc1 | CC(=O)[CH-]Cc1ccncc1 | 356.4 |
| acetoxy | CC(=O)CCOC(C)=O | CC(=O)[CH-]COC(C)=O | 356.7 |
| methylthio | CSCCC(C)=O | CSC[CH-]C(C)=O | 357.0 |
| hydroxy | CC(=O)CCO | CC(=O)[CH-]CO | 359.0 |
| phenyl | CC(=O)CCc1ccccc1 | CC(=O)[CH-]Cc1ccccc1 | 361.1 |
| silyl | CC(=O)CC[SiH3] | CC(=O)[CH-]C[SiH3] | 361.3 |
| propargyl | C#CCCCC(C)=O | C#CCC[CH-]C(C)=O | 363.6 |
| methoxymethyl | COCCCC(C)=O | COCC[CH-]C(C)=O | 364.4 |
| cyclopropyl | CC(=O)CCC1CC1 | CC(=O)[CH-]CC1CC1 | 365.7 |
| H | 2-butanone (CCC(C)=O) | C[CH-]C(C)=O | 369.0 |

| substituent | molecule | product | deprotonation enthalpy (kcal/mol) |
| --- | --- | --- | --- |
| 4-chlorophenyl | C=CC(=O)Cc1ccc(Cl)cc1 | C=CC(=O)[CH-]c1ccc(Cl)cc1 | 340.2 |
| dihydroxyboryl | C=CC(=O)CB(O)O | C=CC(=O)[CH-]B(O)O | 342.0 |
| 4-methylphenyl | C=CC(=O)Cc1ccc(C)cc1 | C=CC(=O)[CH-]c1ccc(C)cc1 | 346.1 |
| 4-methoxyphenyl | C=CC(=O)Cc1ccc(OC)cc1 | C=CC(=O)[CH-]c1ccc(OC)cc1 | 346.7 |
| 2-furyl | C=CC(=O)Cc1ccco1 | C=CC(=O)[CH-]c1ccco1 | 347.1 |
| 4-aminophenyl | C=CC(=O)Cc1ccc(N)cc1 | C=CC(=O)[CH-]c1ccc(N)cc1 | 348.4 |
| cyanomethyl | C=CC(=O)CCC#N | C=CC(=O)[CH-]CC#N | 349.0 |
| isopropenyl | C=CC(=O)CC(=C)C | C=CC(=O)[CH-]C(=C)C | 349.7 |
| silyl | C=CC(=O)C[SiH3] | C=CC(=O)[CH-][SiH3] | 349.8 |
| phenoxy | C=CC(=O)COc1ccccc1 | C=CC(=O)[CH-]Oc1ccccc1 | 352.3 |
| oxiranyl | C=CC(=O)CC1CO1 | C=CC(=O)[CH-]C1CO1 | 352.3 |
| fluoromethyl | C=CC(=O)CCF | C=CC(=O)[CH-]CF | 352.8 |
| methylthio | C=CC(=O)CSC | C=CC(=O)[CH-]SC | 353.2 |
| hydroxy | C=CC(=O)CO | C=CC(=O)[CH-]O | 354.3 |
| aminomethyl | C=CC(=O)CCN | C=CC(=O)[CH-]CN | 357.4 |
| tert-butyl | C=CC(=O)CC(C)(C)C | C=CC(=O)[CH-]C(C)(C)C | 358.1 |
| fluoro | C=CC(=O)CF | C=CC(=O)[CH-]F | 358.2 |
| methoxy | C=CC(=O)COC | C=CC(=O)[CH-]OC | 358.3 |
| dimethylamino | C=CC(=O)CN(C)C | C=CC(=O)[CH-]N(C)C | 359.1 |
| isopropyl | C=CC(=O)CC(C)C | C=CC(=O)[CH-]C(C)C | 360.1 |
| ethyl | C=CC(=O)CCC | C=CC(=O)[CH-]CC | 361.2 |
| H | C=CC(C)=O | C=CC([CH2-])=O | 364.0 |